Vibrations, computed (gas phase, harmonic)

c1ccc2c(O[C@@H]3CC[C@H]4NCCCCC[C@H]43)cccc2c1, C20H25NO

Frequencies (harmonic, cm-1): 24, 40, 43, 67, 97, 139, 145, 178, 184, 193, 227, 245, 256, 274, 298, 339, 350, 397, 413, 429, 460, 473, 487, 500, 525, 548, 559, 581, 624, 649, 683, 726, 741, 750, 771, 785, 788, 795, 800, 803, 828, 850, 865, 871, 874, 890, 907, 914, 941, 972, 981, 987, 991, 999, 1001, 1032, 1040, 1054, 1061, 1085, 1086, 1099, 1121, 1128, 1134, 1146, 1161, 1174, 1188, 1193, 1200, 1210, 1222, 1233, 1256, 1266, 1277, 1282, 1297, 1300, 1308, 1318, 1327, 1333, 1350, 1361, 1375, 1377, 1381, 1389, 1398, 1403, 1407, 1418, 1419, 1436, 1475, 1476, 1484, 1487, 1493, 1497, 1499, 1502, 1505, 1512, 1551, 1628, 1639, 1675, 2949, 2963, 3007, 3019, 3030, 3042, 3049, 3054, 3055, 3057, 3064, 3071, 3076, 3080, 3089, 3103, 3123, 3174, 3180, 3186, 3197, 3200, 3215, 3220, 3533
Zero-point energy: 259.7 kcal/mol
Entropy at 298.15 K (vibrations below 60 cm^-1 counted as 60): 570.7 J/(mol K)
Rotational constants (GHz): 0.594, 0.148, 0.133

c1ccc2c(O[C@@H]3CNC[C@H]4CC[C@@H]43)cncc2c1, C16H18N2O

Frequencies (harmonic, cm-1): 27, 53, 56, 120, 138, 173, 187, 207, 247, 270, 278, 312, 384, 398, 427, 450, 474, 478, 510, 511, 557, 598, 618, 631, 653, 679, 740, 749, 764, 781, 794, 805, 846, 872, 885, 898, 910, 928, 933, 937, 963, 981, 983, 1004, 1034, 1036, 1044, 1056, 1097, 1122, 1140, 1142, 1154, 1163, 1177, 1181, 1191, 1206, 1219, 1244, 1248, 1261, 1267, 1274, 1287, 1296, 1310, 1317, 1359, 1363, 1369, 1391, 1409, 1416, 1425, 1429, 1453, 1479, 1488, 1492, 1506, 1509, 1521, 1542, 1619, 1625, 1672, 2974, 2985, 3033, 3046, 3059, 3060, 3065, 3070, 3104, 3124, 3137, 3153, 3179, 3188, 3204, 3208, 3217, 3564
Zero-point energy: 197.4 kcal/mol
Entropy at 298.15 K (vibrations below 60 cm^-1 counted as 60): 507.8 J/(mol K)
Rotational constants (GHz): 0.803, 0.226, 0.206

c1ccc2c(O[C@@H]3CNC[C@H]4CC[C@H]43)cncc2c1, C16H18N2O

Frequencies (harmonic, cm-1): 25, 50, 60, 123, 145, 165, 179, 200, 237, 268, 290, 327, 390, 406, 428, 473, 476, 489, 501, 527, 564, 598, 624, 646, 654, 708, 760, 764, 781, 794, 795, 806, 853, 870, 883, 890, 900, 926, 933, 937, 947, 972, 981, 999, 1004, 1024, 1026, 1037, 1092, 1101, 1109, 1142, 1146, 1165, 1176, 1181, 1183, 1208, 1220, 1247, 1250, 1263, 1272, 1276, 1294, 1308, 1334, 1342, 1353, 1359, 1371, 1393, 1404, 1412, 1416, 1429, 1452, 1476, 1484, 1492, 1494, 1496, 1512, 1542, 1619, 1624, 1671, 3025, 3026, 3044, 3060, 3063, 3070, 3076, 3091, 3103, 3114, 3130, 3153, 3178, 3189, 3204, 3204, 3217, 3508
Zero-point energy: 197.6 kcal/mol
Entropy at 298.15 K (vibrations below 60 cm^-1 counted as 60): 507.1 J/(mol K)
Rotational constants (GHz): 0.773, 0.232, 0.201

c1ccc2c(OC[C@@H]3CCNCC[C@@H]4CCC[C@@H]43)cncc2c1, C20H26N2O

Frequencies (harmonic, cm-1): 20, 28, 36, 82, 103, 122, 132, 145, 155, 166, 191, 198, 243, 262, 277, 287, 315, 346, 372, 390, 426, 442, 471, 475, 485, 522, 558, 560, 599, 612, 624, 644, 653, 674, 746, 762, 764, 794, 804, 810, 831, 840, 852, 859, 870, 879, 885, 903, 913, 936, 941, 961, 980, 982, 1004, 1005, 1018, 1021, 1036, 1050, 1056, 1063, 1079, 1096, 1117, 1132, 1146, 1159, 1165, 1172, 1181, 1186, 1207, 1218, 1227, 1245, 1248, 1252, 1274, 1274, 1279, 1288, 1306, 1312, 1316, 1322, 1328, 1344, 1347, 1350, 1364, 1366, 1377, 1386, 1414, 1417, 1420, 1428, 1431, 1434, 1455, 1484, 1492, 1494, 1494, 1502, 1504, 1509, 1518, 1521, 1526, 1545, 1620, 1626, 1672, 2944, 2949, 2990, 3004, 3033, 3040, 3042, 3045, 3051, 3057, 3059, 3060, 3062, 3063, 3082, 3087, 3092, 3108, 3112, 3151, 3179, 3188, 3204, 3212, 3215, 3553
Zero-point energy: 270.7 kcal/mol
Entropy at 298.15 K (vibrations below 60 cm^-1 counted as 60): 591.3 J/(mol K)
Rotational constants (GHz): 0.559, 0.122, 0.104

c1ccc2c(OC[C@@H]3CCNCC[C@H]4CCC[C@@H]43)cncc2c1, C20H26N2O

Frequencies (harmonic, cm-1): 21, 29, 36, 62, 96, 108, 125, 139, 150, 165, 183, 202, 244, 262, 271, 282, 312, 336, 369, 401, 426, 446, 469, 475, 478, 496, 519, 536, 559, 599, 615, 632, 653, 671, 722, 744, 765, 774, 787, 794, 804, 830, 849, 868, 875, 884, 903, 917, 931, 936, 940, 969, 979, 981, 1004, 1008, 1023, 1033, 1036, 1040, 1058, 1086, 1099, 1115, 1118, 1138, 1146, 1156, 1180, 1184, 1186, 1193, 1209, 1215, 1233, 1249, 1253, 1265, 1274, 1278, 1287, 1300, 1303, 1313, 1322, 1327, 1329, 1342, 1349, 1350, 1364, 1370, 1377, 1396, 1411, 1414, 1418, 1423, 1431, 1432, 1455, 1475, 1485, 1492, 1493, 1497, 1500, 1508, 1509, 1518, 1522, 1545, 1619, 1626, 1672, 2954, 2963, 2983, 3000, 3005, 3012, 3028, 3035, 3051, 3052, 3058, 3062, 3064, 3066, 3070, 3083, 3091, 3092, 3112, 3152, 3178, 3188, 3202, 3210, 3214, 3568
Zero-point energy: 270.3 kcal/mol
Entropy at 298.15 K (vibrations below 60 cm^-1 counted as 60): 598.3 J/(mol K)
Rotational constants (GHz): 0.530, 0.127, 0.105

c1ccc2c(OC[C@@H]3CCNCC[C@H]4CCC[C@H]43)cncc2c1, C20H26N2O

Frequencies (harmonic, cm-1): 19, 26, 38, 78, 88, 120, 138, 145, 157, 173, 184, 196, 218, 254, 270, 279, 326, 340, 385, 409, 426, 428, 471, 475, 487, 501, 510, 545, 562, 599, 612, 642, 653, 689, 722, 748, 765, 781, 794, 805, 818, 827, 848, 869, 882, 887, 902, 913, 920, 933, 937, 978, 981, 983, 1004, 1006, 1020, 1027, 1036, 1046, 1047, 1081, 1091, 1093, 1116, 1132, 1146, 1157, 1171, 1181, 1183, 1188, 1200, 1212, 1221, 1244, 1249, 1261, 1271, 1275, 1278, 1293, 1312, 1313, 1317, 1325, 1336, 1340, 1345, 1357, 1360, 1364, 1375, 1398, 1403, 1414, 1416, 1424, 1427, 1431, 1455, 1478, 1485, 1492, 1492, 1496, 1504, 1508, 1514, 1517, 1519, 1545, 1620, 1627, 1672, 2951, 2963, 2994, 3003, 3019, 3029, 3034, 3038, 3040, 3052, 3054, 3067, 3072, 3078, 3080, 3083, 3086, 3089, 3109, 3152, 3178, 3188, 3203, 3211, 3215, 3567
Zero-point energy: 270.3 kcal/mol
Entropy at 298.15 K (vibrations below 60 cm^-1 counted as 60): 595.2 J/(mol K)
Rotational constants (GHz): 0.532, 0.121, 0.104